# Isomers (calculated, gas phase, 298.15 K)

## C9H17NS (±0.9 kJ/mol)

isomer,ΔH relative to the lowest isomer listed (kJ/mol)
CC(C)[C@@H]1CN[C@H]2SCC[C@@H]21,52
CC(C)[C@@H]1CN[C@@H]2SCC[C@H]21,42
CC(C)[C@@H]1CN[C@H]2SCC[C@H]21,2
CC(C)[C@@H]1CN[C@@H]2SCC[C@@H]21,0

## C8H14F3N (±2 kJ/mol)

isomer,ΔH relative to the lowest isomer listed (kJ/mol)
CC(C)/C=C/N(C)CC(F)(F)F,105
CC(C)(C)C/C=N/CC(F)(F)F,58
CC(C)(C)C/N=C/CC(F)(F)F,51
NC[C@@H]1CCCC[C@H]1C(F)(F)F,0

## C14H21N (±1 kJ/mol)

isomer,ΔH relative to the lowest isomer listed (kJ/mol)
CN(C)[C@@H]1CCC[C@H]1Cc1ccccc1,2
CN(C)[C@@H]1CCC[C@@H]1Cc1ccccc1,0

## C14H23NSi (±3 kJ/mol)

isomer,ΔH relative to the lowest isomer listed (kJ/mol)
C[Si](C)(C)[C@H]1C[C@H](NCc2ccccc2)C1,117
CN(/C=C/[Si](C)(C)C)CCc1ccccc1,81
C[Si](C)(C)[C@H]1CC[C@H](c2ccncc2)CC1,5
C[Si](C)(C)[C@@H]1CC[C@H](c2ccc(N)cc2)C1,0